Electron affinities of radicals, calculated (isolated molecules, 298.15 K, machine-learned potential, ±0.5 kcal/mol):

radical: anion; electron affinity (kcal/mol)
[CH2]C(=O)OCCCCl: [CH2-]C(=O)OCCCCl; 45.3
CC(C)C1OC1CC[O]: CC(C)C1OC1CC[O-]; 49.4
CC(C)(C)C1=CC(Br)=N[N]1: CC(C)(C)c1cc(Br)n[n-]1; 73.2